# Calculated enthalpies of homolysis of CC#CCN=C[N+](=O)[O-] (isolated molecules, 298.15 K, ±0.02 eV)

bond	radicals formed	enthalpy of homolysis (eV)
C-N	[CH]=NCC#CC + O=[N+][O-]	2.424
C-N	[CH2]C#CC + [N]=C[N+](=O)[O-]	2.916
C-H	CC#C[CH]N=C[N+](=O)[O-] + hydrogen atom, [H]	3.360
C-H	[CH2]C#CCN=C[N+](=O)[O-] + hydrogen atom, [H]	3.974
C-H	CC#CCN=[C][N+](=O)[O-] + hydrogen atom, [H]	4.407
C-C	[C]#CC + [CH2]N=C[N+](=O)[O-]	4.675
C-C	methyl radical, [CH3] + [C]#CCN=C[N+](=O)[O-]	5.511